Computed acidities (gas phase, 298.15 K, ±0.02 eV):

NCC(C=O)CCC(=O)O:

ion formed: atom, deprotonation enthalpy (eV)
- NC[C-](C=O)CCC(=O)O: C, 14.684
- NCC(C=O)CCC(=O)[O-]: O, 14.704
- NCC(C=O)C[CH-]C(=O)O: C, 15.487

NCC(C=O)CS:

- NCC(C=O)C[S-]: S, 14.933
- NC[C-](C=O)CS: C, 15.299

NCC(Cl)C=O:

- NC[C-](Cl)C=O: C, 15.243

Nc1ccc(CC([SiH3])C=O)cc1:

- Nc1ccc(C[C-]([SiH3])C=O)cc1: C, 15.036
- [NH-]c1ccc(CC([SiH3])C=O)cc1: N, 15.662